Calculated bond lengths and angles of C[C@H](c1ccccc1OCCC#N)n1nnc2cccnc21 (gas phase, atoms numbered as in the SMILES, hydrogens last)

bond	length (Å)
C1-C2	1.521
C2-C3	1.513
C3:C4	1.396
C4:C5	1.388
C5:C6	1.392
C6:C7	1.388
C7:C8	1.391
C8-O9	1.379
O9-C10	1.425
C10-C11	1.519
C11-C12	1.461
C12#N13	1.156
C2-N14	1.461
N14:N15	1.352
N15:N16	1.298
N16:C17	1.372
C17:C18	1.396
C18:C19	1.381
C19:C20	1.411
C20:N21	1.331
N21:C22	1.336
C8:C3	1.395
C22:N14	1.357
C22:C17	1.396
C1-H23	1.088
C1-H24	1.087
C1-H25	1.088
C2-H26	1.087
C4-H27	1.082
C5-H28	1.080
C6-H29	1.081
C7-H30	1.081
C10-H31	1.092
C10-H32	1.090
C11-H33	1.088
C11-H34	1.089
C18-H35	1.080
C19-H36	1.080
C20-H37	1.083

angle	value (degrees)
C1-C2-C3	112.6
C1-C2-N14	110.5
C3-C2-N14	110.7
C2-C3-C4	120.9
C2-C3-C8	120.6
C4-C3-C8	118.5
C3-C4-C5	120.9
C4-C5-C6	119.9
C5-C6-C7	120.0
C6-C7-C8	119.7
C7-C8-O9	119.8
C7-C8-C3	121.0
O9-C8-C3	119.1
C8-O9-C10	112.8